**Tautomers (calculated, isolated molecules, 298.15 K, ±1.2 to 3 kJ/mol)**

tautomer A: tautomer B | ΔH (A to B) (kJ/mol) | ΔG (A to B) (kJ/mol)
C=C(O)OC=C(S)[N+](=O)[O-]: CC(=O)OCC(=S)[N+](=O)[O-] | -95 | -94
CC(=O)OC=C(S)[N+](=O)[O-]: CC(=O)OCC(=S)[N+](=O)[O-] | 13 | 14
C=C(O)OCC(=S)[N+](=O)[O-]: CC(=O)OCC(=S)[N+](=O)[O-] | -115 | -116
C=C(O)OC=C(S)c1ccc(F)cc1: CC(=O)OCC(=S)c1ccc(F)cc1 | -106 | -105
C=C(O)OCC(=S)c1ccc(F)cc1: CC(=O)OCC(=S)c1ccc(F)cc1 | -108 | -112
CC(=O)OC=C(S)c1ccc(F)cc1: CC(=O)OCC(=S)c1ccc(F)cc1 | 2 | 4
C=C(O)OCC=S: CC(=O)OCC=S | -111 | -112
CC(=O)OC=CS: CC(=O)OCC=S | 12 | 14
C=C(O)OC=CS: CC(=O)OCC=S | -96 | -96
C=C(S)B(O)O: CC(=S)B(O)O | -7 | -7
C=C(S)C(=O)O: CC(=S)C(=O)O | 2 | 3
C=C(S)C(C)(C)C: CC(=S)C(C)(C)C | -11 | -10